# Calculated bonds broken and formed (gas phase, 298.15 K, bond dissociation enthalpies in kJ/mol, from a machine-learned potential, ±2 kJ/mol)

CC(C)(C)c1cccnc1Br + hydrogen ([H][H]) → isobutane (CC(C)C) + 2-bromopyridine (Brc1ccccn1): ΔH -44.7 kJ/mol
  broken: C-C in CC(C)(C)c1cccnc1Br 403.0, H-H in hydrogen ([H][H]) 435.4
  formed: C-H in isobutane (CC(C)C) 404.9, C-H in 2-bromopyridine (Brc1ccccn1) 478.2

CP(CS(C)(=O)=O)n1nnc(N=C(Cl)c2ncco2)n1 + chloromethane (CCl) → methane (C) + CP(CS(C)(=O)=O)n1nnc(N=C(Cl)c2ncc(Cl)o2)n1: ΔH 1.4 kJ/mol
  broken: H-C in CP(CS(C)(=O)=O)n1nnc(N=C(Cl)c2ncco2)n1 508.5, C-Cl in chloromethane (CCl) 349.7
  formed: H-C in methane (C) 438.0, C-Cl in CP(CS(C)(=O)=O)n1nnc(N=C(Cl)c2ncc(Cl)o2)n1 418.8

C#CCCOC(=O)C=C + water (O) → acrylic acid (C=CC(=O)O) + (2-hydroxyethyl)acetylene (C#CCCO): ΔH 13.4 kJ/mol
  broken: C-O in C#CCCOC(=O)C=C 415.7, O-H in water (O) 496.4
  formed: C-O in acrylic acid (C=CC(=O)O) 455.4, O-H in (2-hydroxyethyl)acetylene (C#CCCO) 443.3

C=Cc1ccc2cccc(C(C)(C)C)c2c1 + hydrogen bromide (Br) → C=Cc1ccc2cccc(Br)c2c1 + isobutane (CC(C)C): ΔH 6.3 kJ/mol
  broken: C-C in C=Cc1ccc2cccc(C(C)(C)C)c2c1 391.4, Br-H in hydrogen bromide (Br) 364.7
  formed: C-Br in C=Cc1ccc2cccc(Br)c2c1 344.9, C-H in isobutane (CC(C)C) 404.9